## Geometry (computed, gas phase, Å, at the energy minimum)

12
C3H6N2Si
C -0.09 -0.29 0.84
N -0.61 -0.42 -2.69
H 2.46 -0.29 -0.20
H -0.02 -0.89 1.75
Si 1.45 0.64 0.33
C -1.05 -0.83 -0.16
H -1.37 1.16 0.14
C -0.81 -0.61 -1.57
N -1.43 0.30 0.69
H 1.99 1.34 1.51
H 1.05 1.62 -0.70
H -1.58 -1.75 0.06

Structure: N#C[C@@H]1N[C@@H]1[SiH3]

19
C9H8N2
C -2.28 -0.68 0.09
C 2.11 0.77 1.40
H -0.14 -3.25 -0.44
H 1.40 -1.36 -0.84
C 0.85 1.28 -0.73
H -2.50 -2.81 0.17
H -3.31 -0.48 0.36
H 2.89 1.99 -0.16
C -0.50 -2.23 -0.36
C -1.83 -1.99 -0.02
C -0.08 0.14 -0.47
C 0.37 -1.17 -0.59
H 1.05 1.50 -1.77
H -1.77 1.40 -0.05
N 2.22 0.13 2.35
H 0.18 2.31 0.90
N 0.80 2.48 0.10
C 1.96 1.58 0.21
C -1.41 0.38 -0.13

Structure: N#C[C@@H]1N[C@@H]1c1ccccc1

19
C9H8N2
H -1.28 -1.71 0.51
H 0.63 -2.00 -1.00
N -1.33 -2.14 3.91
C -0.84 -0.31 2.13
C -0.07 -0.09 -0.33
C -1.10 -1.32 3.13
H 2.36 1.40 -2.94
H -2.80 -0.32 1.55
N -1.96 0.20 1.33
H 2.19 -1.06 -2.66
C 0.71 -0.93 -1.12
H -0.10 0.43 2.41
H 0.97 2.89 -1.55
C 1.59 -0.40 -2.05
C 1.69 0.98 -2.21
H -0.60 1.94 0.11
C 0.90 1.82 -1.43
C -0.98 -0.68 0.69
C 0.02 1.29 -0.49

Structure: N#C[C@@H]1N[C@H]1c1ccccc1

16
C7H6N2S
N 2.41 -1.85 0.65
C -2.03 0.37 1.95
C 1.18 -1.03 -1.49
C -0.87 1.10 2.04
C -0.07 0.99 0.87
C 1.87 -1.47 -0.30
H -0.79 -0.38 -2.17
H 1.25 -1.71 -2.33
H -2.81 0.28 2.67
H 0.88 1.48 0.73
S -2.14 -0.45 0.45
C -0.63 0.18 -0.08
H -0.61 1.69 2.90
H 1.24 0.58 -2.75
N 1.20 0.41 -1.75
C -0.07 -0.20 -1.38

Structure: N#C[C@@H]1N[C@@H]1c1cccs1

16
C4H7BN2O2
H 0.77 -2.00 0.35
N 0.01 -1.63 -0.20
H -1.54 -0.22 0.30
H 0.40 -0.38 -2.89
O -0.43 0.90 2.71
H -1.27 1.26 2.41
C -0.49 -0.39 0.47
C -0.43 1.43 -2.23
B 0.14 0.03 1.83
H 1.40 -0.01 -0.60
H -1.20 -0.51 -2.15
C 0.38 -0.34 -0.74
O 1.36 -0.51 2.15
C -0.23 -0.01 -2.08
H 1.70 -0.18 2.98
N -0.58 2.57 -2.33

Structure: N#CC[C@@H]1N[C@H]1B(O)O

15
C5H6F2N2
C 1.92 0.61 -0.35
F 2.75 1.45 0.31
C -0.29 -0.58 0.21
C 0.57 0.62 0.30
C -2.26 -0.18 -1.20
C -1.79 -0.43 0.17
F 2.46 -0.64 -0.28
N -2.59 0.02 -2.28
N 0.33 -0.21 1.48
H 1.89 0.91 -1.39
H 0.12 -1.43 -0.32
H -2.09 0.40 0.81
H 0.11 1.60 0.33
H -2.27 -1.33 0.55
H 1.14 -0.80 1.65

Structure: N#CC[C@@H]1N[C@H]1C(F)F